Distorted molecules, computed positions (Å), displacements from the relaxed shape (Å), forces (eV/Å, ±0.009) and work on the way back, half of force times distance (eV). Atoms in the order of the SMILES, hydrogens last

OC[C@@H](CF)CS:

16
positions, displacements, forces, work
O 0.645 1.687 1.449 0.136 0.039 0.043 -4.312 -1.044 -0.117 0.316
C 1.075 0.372 1.123 0.075 0.019 0.002 2.891 1.284 0.999 -0.122
C 0.383 -0.245 0.036 0.160 0.120 0.020 -4.520 -6.543 -0.268 0.757
C -1.117 -0.957 0.624 0.003 -0.098 0.119 -1.555 7.547 -12.290 1.103
F -1.952 0.194 0.834 -0.073 -0.022 -0.153 0.420 -1.057 1.217 0.097
C 0.209 0.621 -1.140 0.104 0.099 0.081 -4.126 -2.225 -1.213 0.374
S -0.582 -0.318 -2.811 -0.044 0.005 -0.121 1.288 0.456 1.957 0.146
H -0.398 1.459 1.550 0.026 -0.105 -0.069 3.344 1.594 -0.127 0.036
H 2.089 0.463 0.642 0.057 -0.030 -0.161 -0.170 0.121 1.561 0.132
H 1.012 -0.166 2.078 0.001 0.105 0.056 0.698 -0.585 -0.540 0.045
H 0.777 -1.325 -0.205 -0.018 -0.063 0.042 0.311 2.169 0.190 0.067
H -0.863 -1.488 1.342 0.139 0.070 0.010 1.354 -4.701 7.069 0.035
H -1.667 -1.408 -0.376 0.026 -0.086 -0.080 1.707 0.364 2.939 0.111
H -0.607 1.316 -0.916 -0.019 -0.023 0.118 0.703 0.372 -0.499 0.040
H 1.103 0.949 -1.483 0.034 -0.021 -0.027 2.402 1.691 -1.037 -0.037
H 0.385 -1.279 -2.922 -0.119 -0.137 -0.055 -0.432 0.557 0.158 0.017

Sum of the work: 3.118 eV. Energy above the relaxed shape: 3.282 eV

COC[C@H]1[C@@H]2C=CC=C[C@@H]21:

22
positions, displacements, forces, work
C 3.342 1.663 0.208 0.007 0.024 -0.067 -2.985 -9.232 2.249 0.197
O 1.879 1.457 0.087 -0.082 0.009 0.048 2.619 1.189 -1.594 0.140
C 1.491 0.219 0.510 -0.007 -0.037 -0.123 -1.971 1.799 6.991 0.456
C -0.048 0.114 0.410 -0.081 -0.003 0.034 4.328 1.828 -0.989 0.195
C -0.257 -0.376 -0.980 0.141 0.020 -0.015 -6.467 1.206 -0.344 0.441
C -1.665 0.113 -1.566 -0.020 0.020 -0.005 3.351 -2.264 3.492 0.065
C -2.845 -0.058 -0.947 -0.012 -0.007 -0.004 2.085 1.561 -2.957 0.012
C -2.947 -0.929 0.049 0.021 -0.060 -0.199 -1.309 -3.577 7.727 0.675
C -1.922 -1.476 0.838 -0.011 0.035 0.056 -0.183 1.310 -3.973 0.087
C -0.564 -1.182 0.357 -0.021 0.085 0.045 1.075 -4.433 0.194 0.195
H 3.926 0.743 -0.199 -0.002 -0.082 -0.044 -1.100 1.553 0.194 0.067
H 3.669 2.465 -0.136 0.050 -0.110 0.060 1.981 7.047 -3.908 0.455
H 3.636 1.684 1.222 0.087 -0.012 -0.125 -0.166 -0.189 1.578 0.105
H 1.705 0.301 1.815 0.006 0.027 0.103 -0.247 -0.924 -3.116 0.174
H 1.957 -0.664 0.171 -0.076 -0.057 -0.040 0.861 -0.779 -0.867 -0.007
H -0.657 0.872 0.847 -0.056 -0.002 0.030 -0.072 0.674 -0.050 -0.001
H 0.513 -0.617 -1.677 0.105 0.026 -0.034 0.455 -0.079 0.032 -0.022
H -1.628 0.491 -2.475 -0.040 -0.075 0.058 0.175 1.998 -4.044 0.196
H -3.699 0.313 -1.406 0.028 -0.040 -0.009 -1.394 0.653 -0.690 0.029
H -3.945 -1.094 0.512 0.015 -0.044 -0.127 0.474 -0.104 -0.764 -0.054
H -1.951 -2.308 1.489 0.106 -0.064 -0.074 -0.837 -0.475 0.683 0.054
H 0.150 -2.055 0.491 -0.015 0.021 0.053 -0.670 1.240 0.155 -0.022

Sum of the work: 3.438 eV. Energy above the relaxed shape: 3.486 eV